Electron affinities of radicals, calculated (isolated molecules, 298.15 K, machine-learned potential, ±1.9 kJ/mol)

{"radical": "[C]#CCCC(C#N)C(C)C", "anion": "[C-]#CCCC(C#N)C(C)C", "electron_affinity_kj_per_mol": 322}
{"radical": "C#CCC[C](C#N)C(C)C", "anion": "C#CCC[C-](C#N)C(C)C", "electron_affinity_kj_per_mol": 145}
{"radical": "[O]N=C(COC(F)(F)F)c1ccc(Cl)cc1", "anion": "[O-]N=C(COC(F)(F)F)c1ccc(Cl)cc1", "electron_affinity_kj_per_mol": 246}
{"radical": "COC(=O)[CH]C1CC1", "anion": "COC(=O)[CH-]C1CC1", "electron_affinity_kj_per_mol": 139}
{"radical": "O=Cc1ccc2c(c1)[N]C=C2", "anion": "O=Cc1ccc2cc[n-]c2c1", "electron_affinity_kj_per_mol": 290}
{"radical": "C1=NC2=C(CCC2)[N]1", "anion": "c1nc2c([n-]1)CCC2", "electron_affinity_kj_per_mol": 224}
{"radical": "CSc1cc([S])[nH]n1", "anion": "CSc1cc([S-])[nH]n1", "electron_affinity_kj_per_mol": 254}
{"radical": "CSC1=N[N]C(S)=C1", "anion": "CSc1cc(S)[n-]n1", "electron_affinity_kj_per_mol": 265}
{"radical": "CC(C)CCc1cccc(C[O])c1", "anion": "CC(C)CCc1cccc(C[O-])c1", "electron_affinity_kj_per_mol": 211}
{"radical": "[NH]C(O)C(O)C=O", "anion": "[NH-]C(O)C(O)C=O", "electron_affinity_kj_per_mol": 212}
{"radical": "NC([O])C(O)C=O", "anion": "NC([O-])C(O)C=O", "electron_affinity_kj_per_mol": 289}
{"radical": "NC(O)[C](O)C=O", "anion": "NC(O)[C-](O)C=O", "electron_affinity_kj_per_mol": 166}
{"radical": "NC(O)C([O])C=O", "anion": "NC(O)C([O-])C=O", "electron_affinity_kj_per_mol": 286}
{"radical": "[CH2]C(=O)OC1C=C(c2ccco2)C1", "anion": "[CH2-]C(=O)OC1C=C(c2ccco2)C1", "electron_affinity_kj_per_mol": 180}